Bond dissociation enthalpy by substituent, computed (isolated molecules, 298.15 K, ±2 kJ/mol):

substituent      molecule                            product                                     bond dissociation enthalpy (kJ/mol)
acetoxy          CC(=O)Oc1cccc2ccc(C(N)=O)cc12       CC(=O)Oc1c[c]cc2ccc(C(N)=O)cc12 + [H]       473.6
cyano            N#Cc1cccc2ccc(C(N)=O)cc12           N#Cc1c[c]cc2ccc(C(N)=O)cc12 + [H]           475.6
isopropyl        CC(C)c1cccc2ccc(C(N)=O)cc12         CC(C)c1c[c]cc2ccc(C(N)=O)cc12 + [H]         470.6
methylsulfonyl   CS(=O)(=O)c1cccc2ccc(C(N)=O)cc12    CS(=O)(=O)c1c[c]cc2ccc(C(N)=O)cc12 + [H]    474.8
methoxycarbonyl  COC(=O)c1cccc2ccc(C(N)=O)cc12       COC(=O)c1c[c]cc2ccc(C(N)=O)cc12 + [H]       473.7
acetamido        CC(=O)Nc1cccc2ccc(C(N)=O)cc12       CC(=O)Nc1c[c]cc2ccc(C(N)=O)cc12 + [H]       471.5
carbamoyl        NC(=O)c1ccc2cccc(C(N)=O)c2c1        NC(=O)c1ccc2c[c]cc(C(N)=O)c2c1 + [H]        473.2
formyl           NC(=O)c1ccc2cccc(C=O)c2c1           NC(=O)c1ccc2c[c]cc(C=O)c2c1 + [H]           474.4
aminomethyl      NCc1cccc2ccc(C(N)=O)cc12            NCc1c[c]cc2ccc(C(N)=O)cc12 + [H]            472.0
cyclopropyl      NC(=O)c1ccc2cccc(C3CC3)c2c1         NC(=O)c1ccc2c[c]cc(C3CC3)c2c1 + [H]         471.4
bromo            NC(=O)c1ccc2cccc(Br)c2c1            NC(=O)c1ccc2c[c]cc(Br)c2c1 + [H]            473.1
fluoro           NC(=O)c1ccc2cccc(F)c2c1             NC(=O)c1ccc2c[c]cc(F)c2c1 + [H]             473.6
tert-butyl       CC(C)(C)c1cccc2ccc(C(N)=O)cc12      CC(C)(C)c1c[c]cc2ccc(C(N)=O)cc12 + [H]      470.5
mercapto         NC(=O)c1ccc2cccc(S)c2c1             NC(=O)c1ccc2c[c]cc(S)c2c1 + [H]             472.6
acetyl           CC(=O)c1cccc2ccc(C(N)=O)cc12        CC(=O)c1c[c]cc2ccc(C(N)=O)cc12 + [H]        473.4
nitro            NC(=O)c1ccc2cccc([N+](=O)[O-])c2c1  NC(=O)c1ccc2c[c]cc([N+](=O)[O-])c2c1 + [H]  476.4
methyl           Cc1cccc2ccc(C(N)=O)cc12             Cc1c[c]cc2ccc(C(N)=O)cc12 + [H]             471.3
methylthio       CSc1cccc2ccc(C(N)=O)cc12            CSc1c[c]cc2ccc(C(N)=O)cc12 + [H]            471.9
carboxy          NC(=O)c1ccc2cccc(C(=O)O)c2c1        NC(=O)c1ccc2c[c]cc(C(=O)O)c2c1 + [H]        474.3
dimethylamino    CN(C)c1cccc2ccc(C(N)=O)cc12         CN(C)c1c[c]cc2ccc(C(N)=O)cc12 + [H]         469.8

substituent      molecule                 product                       bond dissociation enthalpy (kJ/mol)
vinyl            C=CCNC(=O)OCOC           C=CCN[C]=O + COC[O]           405.7
nitro            COCOC(=O)NC[N+](=O)[O-]  COC[O] + O=[C]NC[N+](=O)[O-]  416.7
methoxy          COCNC(=O)OCOC            COCN[C]=O + COC[O]            406.5
benzyl           COCOC(=O)NCCc1ccccc1     COC[O] + O=[C]NCCc1ccccc1     400.5
acetoxy          COCOC(=O)NCOC(C)=O       COC[O] + CC(=O)OCN[C]=O       408.7
formyl           COCOC(=O)NCC=O           COC[O] + O=[C]NCC=O           405.4
mercapto         COCOC(=O)NCS             COC[O] + O=[C]NCS             410.1
carboxy          COCOC(=O)NCC(=O)O        COC[O] + O=[C]NCC(=O)O        400.3
hydroxymethyl    COCOC(=O)NCCO            COC[O] + O=[C]NCCO            402.1
methoxycarbonyl  COCOC(=O)NCC(=O)OC       COC[O] + COC(=O)CN[C]=O       401.1
acetyl           COCOC(=O)NCC(C)=O        COC[O] + CC(=O)CN[C]=O        400.2
methylthio       COCOC(=O)NCSC            COC[O] + CSCN[C]=O            404.0
isopropyl        COCOC(=O)NCC(C)C         COC[O] + CC(C)CN[C]=O         403.7
aminomethyl      COCOC(=O)NCCN            COC[O] + NCCN[C]=O            398.8
methylsulfonyl   COCOC(=O)NCS(C)(=O)=O    COC[O] + CS(=O)(=O)CN[C]=O    410.5
hydroxy          COCOC(=O)NCO             COC[O] + O=[C]NCO             406.2
cyclopropyl      COCOC(=O)NCC1CC1         COC[O] + O=[C]NCC1CC1         404.2
acetamido        COCOC(=O)NCNC(C)=O       COC[O] + CC(=O)NCN[C]=O       407.9
cyano            COCOC(=O)NCC#N           COC[O] + N#CCN[C]=O           409.8
trifluoromethyl  COCOC(=O)NCC(F)(F)F      COC[O] + O=[C]NCC(F)(F)F      410.6